# Calculated proton affinities (gas phase, 298.15 K, ±1.9 kJ/mol)

## CC(=O)CCC=C[N+](=O)[O-]

{"ion_formed": "CC(=[OH+])CCC=C[N+](=O)[O-]", "atom": "O", "proton_affinity_kj_per_mol": 835}

## O=S(=O)(c1nncc2ccccc12)C1CCNC2NCCC2CC1

{"ion_formed": "O=S(=O)(c1nncc2ccccc12)C1CC[NH2+]C2NCCC2CC1", "atom": "N", "proton_affinity_kj_per_mol": 990}
{"ion_formed": "O=S(=O)(c1nncc2ccccc12)C1CCNC2[NH2+]CCC2CC1", "atom": "N", "proton_affinity_kj_per_mol": 972}
{"ion_formed": "O=S(=O)(c1n[nH+]cc2ccccc12)C1CCNC2NCCC2CC1", "atom": "N", "proton_affinity_kj_per_mol": 930}
{"ion_formed": "O=S(=O)(c1[nH+]ncc2ccccc12)C1CCNC2NCCC2CC1", "atom": "N", "proton_affinity_kj_per_mol": 930}

## O=Cc1ccc(-c2ccc(C(F)(F)F)cc2)cc1

{"ion_formed": "[OH+]=Cc1ccc(-c2ccc(C(F)(F)F)cc2)cc1", "atom": "O", "proton_affinity_kj_per_mol": 844}

## NC(=S)CCC(=O)O

{"ion_formed": "NC(=[SH+])CCC(=O)O", "atom": "S", "proton_affinity_kj_per_mol": 903}

## CCCC(C)CC=O

{"ion_formed": "CCCC(C)CC=[OH+]", "atom": "O", "proton_affinity_kj_per_mol": 801}

## CC(=O)CC=[O+][O-]

{"ion_formed": "CC(=O)CC=[OH+2][O-]", "atom": "O", "proton_affinity_kj_per_mol": 595}

## Cc1nc(CO)no1

{"ion_formed": "Cc1[nH+]c(CO)no1", "atom": "N", "proton_affinity_kj_per_mol": 876}
{"ion_formed": "Cc1nc(CO)[nH+]o1", "atom": "N", "proton_affinity_kj_per_mol": 859}
{"ion_formed": "Cc1nc(C[OH2+])no1", "atom": "O", "proton_affinity_kj_per_mol": 788}

## CNC1CCOC1

{"ion_formed": "C[NH2+]C1CCOC1", "atom": "N", "proton_affinity_kj_per_mol": 947}
{"ion_formed": "CNC1CC[OH+]C1", "atom": "O", "proton_affinity_kj_per_mol": 837}

## COC(N)NC(=O)c1nnsc1OC#N

{"ion_formed": "COC([NH3+])NC(=O)c1nnsc1OC#N", "atom": "N", "proton_affinity_kj_per_mol": 911}
{"ion_formed": "COC(N)NC(=[OH+])c1nnsc1OC#N", "atom": "O", "proton_affinity_kj_per_mol": 899}
{"ion_formed": "COC(N)NC(=O)c1[nH+]nsc1OC#N", "atom": "N", "proton_affinity_kj_per_mol": 877}
{"ion_formed": "COC(N)NC(=O)c1n[nH+]sc1OC#N", "atom": "N", "proton_affinity_kj_per_mol": 804}

## CC(=O)OCCl

{"ion_formed": "CC(=[OH+])OCCl", "atom": "O", "proton_affinity_kj_per_mol": 799}

## CCc1cc(N)on1

{"ion_formed": "CCc1cc(N)o[nH+]1", "atom": "N", "proton_affinity_kj_per_mol": 922}
{"ion_formed": "CCc1cc([NH3+])on1", "atom": "N", "proton_affinity_kj_per_mol": 814}